# Bond lengths and angles (computed, gas phase, atoms numbered as in the SMILES, hydrogens last)

## CC#CCN(C)/C=C/OC(F)(F)F

| bond | length (Å) |
| --- | --- |
| C1-C2 | 1.459 |
| C2#C3 | 1.207 |
| C3-C4 | 1.470 |
| C4-N5 | 1.458 |
| N5-C6 | 1.448 |
| N5-C7 | 1.384 |
| C7=C8 | 1.334 |
| C8-O9 | 1.403 |
| O9-C10 | 1.342 |
| C10-F11 | 1.321 |
| C10-F12 | 1.338 |
| C10-F13 | 1.334 |
| C1-H14 | 1.088 |
| C1-H15 | 1.088 |
| C1-H16 | 1.088 |
| C4-H17 | 1.090 |
| C4-H18 | 1.090 |
| C6-H19 | 1.089 |
| C6-H20 | 1.087 |
| C6-H21 | 1.096 |
| C7-H22 | 1.082 |
| C8-H23 | 1.077 |

| angle | value (degrees) |
| --- | --- |
| C1-C2-C3 | 179.6 |
| C2-C3-C4 | 176.4 |
| C3-C4-N5 | 113.6 |
| C4-N5-C6 | 114.3 |
| C4-N5-C7 | 114.3 |
| C6-N5-C7 | 116.0 |
| N5-C7-C8 | 126.0 |
| C7-C8-O9 | 117.6 |
| C8-O9-C10 | 114.8 |
| O9-C10-F11 | 108.0 |
| O9-C10-F12 | 112.4 |
| O9-C10-F13 | 112.8 |
| F11-C10-F12 | 108.3 |
| F11-C10-F13 | 108.4 |

## CC#CCN(C)/C=C\OC(F)(F)F

| bond | length (Å) |
| --- | --- |
| C1-C2 | 1.459 |
| C2#C3 | 1.206 |
| C3-C4 | 1.469 |
| C4-N5 | 1.458 |
| N5-C6 | 1.454 |
| N5-C7 | 1.383 |
| C7=C8 | 1.336 |
| C8-O9 | 1.398 |
| O9-C10 | 1.342 |
| C10-F11 | 1.339 |
| C10-F12 | 1.333 |
| C10-F13 | 1.320 |
| C1-H14 | 1.089 |
| C1-H15 | 1.088 |
| C1-H16 | 1.088 |
| C4-H17 | 1.090 |
| C4-H18 | 1.086 |
| C6-H19 | 1.095 |
| C6-H20 | 1.088 |
| C6-H21 | 1.088 |
| C7-H22 | 1.082 |
| C8-H23 | 1.078 |

| angle | value (degrees) |
| --- | --- |
| C1-C2-C3 | 178.5 |
| C2-C3-C4 | 176.6 |
| C3-C4-N5 | 113.5 |
| C4-N5-C6 | 113.1 |
| C4-N5-C7 | 119.1 |
| C6-N5-C7 | 114.4 |
| N5-C7-C8 | 131.9 |
| C7-C8-O9 | 122.9 |
| C8-O9-C10 | 115.1 |
| O9-C10-F11 | 112.1 |
| O9-C10-F12 | 113.0 |
| O9-C10-F13 | 108.0 |
| F11-C10-F12 | 106.7 |
| F11-C10-F13 | 108.3 |

## CC#CCN(C)/C=C\c1ccc(C(F)(F)F)cc1

| bond | length (Å) |
| --- | --- |
| C1-C2 | 1.460 |
| C2#C3 | 1.206 |
| C3-C4 | 1.464 |
| C4-N5 | 1.463 |
| N5-C6 | 1.452 |
| N5-C7 | 1.392 |
| C7=C8 | 1.349 |
| C8-C9 | 1.463 |
| C9:C10 | 1.404 |
| C10:C11 | 1.385 |
| C11:C12 | 1.393 |
| C12-C13 | 1.497 |
| C13-F14 | 1.336 |
| C13-F15 | 1.343 |
| C13-F16 | 1.341 |
| C12:C17 | 1.389 |
| C17:C18 | 1.388 |
| C18:C9 | 1.400 |
| C1-H19 | 1.088 |
| C1-H20 | 1.088 |
| C1-H21 | 1.088 |
| C4-H22 | 1.098 |
| C4-H23 | 1.086 |
| C6-H24 | 1.088 |
| C6-H25 | 1.098 |
| C6-H26 | 1.087 |
| C7-H27 | 1.086 |
| C8-H28 | 1.082 |
| C10-H29 | 1.081 |
| C11-H30 | 1.081 |
| C17-H31 | 1.080 |
| C18-H32 | 1.082 |

| angle | value (degrees) |
| --- | --- |
| C1-C2-C3 | 179.2 |
| C2-C3-C4 | 179.4 |
| C3-C4-N5 | 112.0 |
| C4-N5-C6 | 112.2 |
| C4-N5-C7 | 116.8 |
| C6-N5-C7 | 114.7 |
| N5-C7-C8 | 128.3 |
| C7-C8-C9 | 129.3 |
| C8-C9-C10 | 122.7 |
| C8-C9-C18 | 119.1 |
| C10-C9-C18 | 118.1 |
| C9-C10-C11 | 120.8 |
| C10-C11-C12 | 120.1 |
| C11-C12-C13 | 118.8 |